# Enthalpies of homolysis, computed (gas phase, 298.15 K, ±3 kJ/mol)

## CC(C)(C)CNC(=O)c1cccc(O)c1

| bond | radicals formed | enthalpy of homolysis (kJ/mol) |
| --- | --- | --- |
| C-C | [CH3] + C[C](C)CNC(=O)c1cccc(O)c1 | 370 |
| C-C | C[C](C)C + [CH2]NC(=O)c1cccc(O)c1 | 340 |
| C-N | [CH2]C(C)(C)C + [NH]C(=O)c1cccc(O)c1 | 403 |
| C-N | CC(C)(C)C[NH] + O=[C]c1cccc(O)c1 | 405 |
| C-C | CC(C)(C)CN[C]=O + Oc1c[c]ccc1 | 425 |
| C-O | CC(C)(C)CNC(=O)c1c[c]ccc1 + [OH] | 469 |
| C-H | [CH2]C(C)(C)CNC(=O)c1cccc(O)c1 + [H] | 427 |
| C-H | CC(C)(C)[CH]NC(=O)c1cccc(O)c1 + [H] | 393 |
| N-H | CC(C)(C)C[N]C(=O)c1cccc(O)c1 + [H] | 443 |
| C-H | CC(C)(C)CNC(=O)c1[c]ccc(O)c1 + [H] | 467 |
| C-H | CC(C)(C)CNC(=O)c1c[c]cc(O)c1 + [H] | 472 |
| C-H | CC(C)(C)CNC(=O)c1cc[c]c(O)c1 + [H] | 477 |
| O-H | CC(C)(C)CNC(=O)c1cccc([O])c1 + [H] | 370 |
| C-H | CC(C)(C)CNC(=O)c1[c]c(O)ccc1 + [H] | 471 |

## CC(C)(C)CNC(=O)c1cccc(S(C)(=O)=O)c1

| bond | radicals formed | enthalpy of homolysis (kJ/mol) |
| --- | --- | --- |
| C-C | [CH3] + C[C](C)CNC(=O)c1cccc(S(C)(=O)=O)c1 | 370 |
| C-C | C[C](C)C + [CH2]NC(=O)c1cccc(S(C)(=O)=O)c1 | 341 |
| C-N | [CH2]C(C)(C)C + CS(=O)(=O)c1cccc(C([NH])=O)c1 | 407 |
| C-N | CC(C)(C)C[NH] + CS(=O)(=O)c1cccc([C]=O)c1 | 411 |
| C-C | CC(C)(C)CN[C]=O + CS(=O)(=O)c1c[c]ccc1 | 426 |
| C-S | CC(C)(C)CNC(=O)c1c[c]ccc1 + C[S](=O)=O | 349 |
| C-S | CC(C)(C)CNC(=O)c1cccc([S](=O)=O)c1 + [CH3] | 301 |
| C-H | [CH2]C(C)(C)CNC(=O)c1cccc(S(C)(=O)=O)c1 + [H] | 429 |
| C-H | CC(C)(C)[CH]NC(=O)c1cccc(S(C)(=O)=O)c1 + [H] | 393 |
| N-H | CC(C)(C)C[N]C(=O)c1cccc(S(C)(=O)=O)c1 + [H] | 445 |
| C-H | CC(C)(C)CNC(=O)c1[c]ccc(S(C)(=O)=O)c1 + [H] | 469 |
| C-H | CC(C)(C)CNC(=O)c1c[c]cc(S(C)(=O)=O)c1 + [H] | 474 |
| C-H | CC(C)(C)CNC(=O)c1cc[c]c(S(C)(=O)=O)c1 + [H] | 479 |
| C-H | [CH2]S(=O)(=O)c1cccc(C(=O)NCC(C)(C)C)c1 + [H] | 436 |
| C-H | CC(C)(C)CNC(=O)c1[c]c(S(C)(=O)=O)ccc1 + [H] | 471 |

## CC(C)(C)CNC(=O)c1cccc([N+](=O)[O-])c1

| bond | radicals formed | enthalpy of homolysis (kJ/mol) |
| --- | --- | --- |
| C-C | [CH3] + C[C](C)CNC(=O)c1cccc([N+](=O)[O-])c1 | 370 |
| C-C | C[C](C)C + [CH2]NC(=O)c1cccc([N+](=O)[O-])c1 | 341 |
| C-N | [CH2]C(C)(C)C + [NH]C(=O)c1cccc([N+](=O)[O-])c1 | 407 |
| C-N | CC(C)(C)C[NH] + O=[C]c1cccc([N+](=O)[O-])c1 | 410 |
| C-C | CC(C)(C)CN[C]=O + O=[N+]([O-])c1c[c]ccc1 | 425 |
| C-H | [CH2]C(C)(C)CNC(=O)c1cccc([N+](=O)[O-])c1 + [H] | 427 |
| C-H | CC(C)(C)[CH]NC(=O)c1cccc([N+](=O)[O-])c1 + [H] | 393 |
| N-H | CC(C)(C)C[N]C(=O)c1cccc([N+](=O)[O-])c1 + [H] | 444 |
| C-H | CC(C)(C)CNC(=O)c1[c]ccc([N+](=O)[O-])c1 + [H] | 469 |
| C-H | CC(C)(C)CNC(=O)c1c[c]cc([N+](=O)[O-])c1 + [H] | 475 |
| C-H | CC(C)(C)CNC(=O)c1cc[c]c([N+](=O)[O-])c1 + [H] | 484 |
| C-H | CC(C)(C)CNC(=O)c1[c]c([N+](=O)[O-])ccc1 + [H] | 474 |
| C-N | CC(C)(C)CNC(=O)c1c[c]ccc1 + O=[N+][O-] | 307 |

## CC(C)(C)c1cccc(C(=O)NCBr)c1

| bond | radicals formed | enthalpy of homolysis (kJ/mol) |
| --- | --- | --- |
| C-C | [CH3] + C[C](C)c1cccc(C(=O)NCBr)c1 | 318 |
| C-C | C[C](C)C + O=C(NCBr)c1c[c]ccc1 | 416 |
| C-C | CC(C)(C)c1c[c]ccc1 + O=[C]NCBr | 431 |
| C-N | CC(C)(C)c1cccc([C]=O)c1 + [NH]CBr | 403 |
| C-N | CC(C)(C)c1cccc(C([NH])=O)c1 + [CH2]Br | 396 |
| C-Br | [CH2]NC(=O)c1cccc(C(C)(C)C)c1 + [Br] | 269 |
| C-H | [CH2]C(C)(C)c1cccc(C(=O)NCBr)c1 + [H] | 429 |
| C-H | CC(C)(C)c1[c]ccc(C(=O)NCBr)c1 + [H] | 467 |
| C-H | CC(C)(C)c1c[c]cc(C(=O)NCBr)c1 + [H] | 471 |
| C-H | CC(C)(C)c1cc[c]c(C(=O)NCBr)c1 + [H] | 465 |
| N-H | CC(C)(C)c1cccc(C(=O)[N]CBr)c1 + [H] | 448 |
| C-H | CC(C)(C)c1cccc(C(=O)N[CH]Br)c1 + [H] | 400 |
| C-H | CC(C)(C)c1[c]c(C(=O)NCBr)ccc1 + [H] | 458 |

## CC(C)(C)c1cccc(C(=O)NCC#N)c1

| bond | radicals formed | enthalpy of homolysis (kJ/mol) |
| --- | --- | --- |
| C-C | [CH3] + C[C](C)c1cccc(C(=O)NCC#N)c1 | 318 |
| C-C | C[C](C)C + N#CCNC(=O)c1c[c]ccc1 | 415 |
| C-C | CC(C)(C)c1c[c]ccc1 + N#CCN[C]=O | 430 |
| C-N | CC(C)(C)c1cccc([C]=O)c1 + N#CC[NH] | 402 |
| C-N | CC(C)(C)c1cccc(C([NH])=O)c1 + [CH2]C#N | 350 |
| C-C | [CH2]NC(=O)c1cccc(C(C)(C)C)c1 + [C]#N | 459 |
| C-H | [CH2]C(C)(C)c1cccc(C(=O)NCC#N)c1 + [H] | 427 |
| C-H | CC(C)(C)c1[c]ccc(C(=O)NCC#N)c1 + [H] | 467 |
| C-H | CC(C)(C)c1c[c]cc(C(=O)NCC#N)c1 + [H] | 472 |
| C-H | CC(C)(C)c1cc[c]c(C(=O)NCC#N)c1 + [H] | 465 |
| N-H | CC(C)(C)c1cccc(C(=O)[N]CC#N)c1 + [H] | 447 |
| C-H | CC(C)(C)c1cccc(C(=O)N[CH]C#N)c1 + [H] | 352 |
| C-H | CC(C)(C)c1[c]c(C(=O)NCC#N)ccc1 + [H] | 458 |

## CC(C)(C)c1cccc(C(=O)NCC(=O)O)c1

| bond | radicals formed | enthalpy of homolysis (kJ/mol) |
| --- | --- | --- |
| C-C | [CH3] + C[C](C)c1cccc(C(=O)NCC(=O)O)c1 | 318 |
| C-C | C[C](C)C + O=C(O)CNC(=O)c1c[c]ccc1 | 414 |
| C-C | CC(C)(C)c1c[c]ccc1 + O=[C]NCC(=O)O | 429 |
| C-N | CC(C)(C)c1cccc([C]=O)c1 + [NH]CC(=O)O | 405 |
| C-N | CC(C)(C)c1cccc(C([NH])=O)c1 + [CH2]C(=O)O | 380 |
| C-C | [CH2]NC(=O)c1cccc(C(C)(C)C)c1 + O=[C]O | 360 |
| C-O | CC(C)(C)c1cccc(C(=O)NC[C]=O)c1 + [OH] | 463 |
| C-H | [CH2]C(C)(C)c1cccc(C(=O)NCC(=O)O)c1 + [H] | 428 |
| C-H | CC(C)(C)c1[c]ccc(C(=O)NCC(=O)O)c1 + [H] | 467 |
| C-H | CC(C)(C)c1c[c]cc(C(=O)NCC(=O)O)c1 + [H] | 471 |
| C-H | CC(C)(C)c1cc[c]c(C(=O)NCC(=O)O)c1 + [H] | 466 |
| N-H | CC(C)(C)c1cccc(C(=O)[N]CC(=O)O)c1 + [H] | 453 |
| C-H | CC(C)(C)c1cccc(C(=O)N[CH]C(=O)O)c1 + [H] | 349 |
| O-H | CC(C)(C)c1cccc(C(=O)NCC([O])=O)c1 + [H] | 467 |
| C-H | CC(C)(C)c1[c]c(C(=O)NCC(=O)O)ccc1 + [H] | 459 |

## CC(C)(C)c1cccc(C(=O)NCC(F)(F)F)c1

| bond | radicals formed | enthalpy of homolysis (kJ/mol) |
| --- | --- | --- |
| C-C | [CH3] + C[C](C)c1cccc(C(=O)NCC(F)(F)F)c1 | 318 |
| C-C | C[C](C)C + O=C(NCC(F)(F)F)c1c[c]ccc1 | 415 |
| C-C | CC(C)(C)c1c[c]ccc1 + O=[C]NCC(F)(F)F | 429 |
| C-N | CC(C)(C)c1cccc([C]=O)c1 + [NH]CC(F)(F)F | 405 |
| C-N | CC(C)(C)c1cccc(C([NH])=O)c1 + [CH2]C(F)(F)F | 399 |
| C-C | [CH2]NC(=O)c1cccc(C(C)(C)C)c1 + F[C](F)F | 386 |
| C-F | CC(C)(C)c1cccc(C(=O)NC[C](F)F)c1 + [F] | 535 |
| C-H | [CH2]C(C)(C)c1cccc(C(=O)NCC(F)(F)F)c1 + [H] | 429 |
| C-H | CC(C)(C)c1[c]ccc(C(=O)NCC(F)(F)F)c1 + [H] | 467 |
| C-H | CC(C)(C)c1c[c]cc(C(=O)NCC(F)(F)F)c1 + [H] | 472 |
| C-H | CC(C)(C)c1cc[c]c(C(=O)NCC(F)(F)F)c1 + [H] | 465 |
| N-H | CC(C)(C)c1cccc(C(=O)[N]CC(F)(F)F)c1 + [H] | 449 |
| C-H | CC(C)(C)c1cccc(C(=O)N[CH]C(F)(F)F)c1 + [H] | 394 |
| C-H | CC(C)(C)c1[c]c(C(=O)NCC(F)(F)F)ccc1 + [H] | 458 |

## CC(C)(C)c1cccc(C(=O)NCC2CC2)c1

| bond | radicals formed | enthalpy of homolysis (kJ/mol) |
| --- | --- | --- |
| C-C | [CH3] + C[C](C)c1cccc(C(=O)NCC2CC2)c1 | 318 |
| C-C | C[C](C)C + O=C(NCC1CC1)c1c[c]ccc1 | 414 |
| C-C | CC(C)(C)c1c[c]ccc1 + O=[C]NCC1CC1 | 423 |
| C-N | CC(C)(C)c1cccc([C]=O)c1 + [NH]CC1CC1 | 402 |
| C-N | CC(C)(C)c1cccc(C([NH])=O)c1 + [CH2]C1CC1 | 384 |
| C-C | [CH2]NC(=O)c1cccc(C(C)(C)C)c1 + [CH]1CC1 | 385 |
| C-H | [CH2]C(C)(C)c1cccc(C(=O)NCC2CC2)c1 + [H] | 428 |
| C-H | CC(C)(C)c1[c]ccc(C(=O)NCC2CC2)c1 + [H] | 467 |
| C-H | CC(C)(C)c1c[c]cc(C(=O)NCC2CC2)c1 + [H] | 470 |
| C-H | CC(C)(C)c1cc[c]c(C(=O)NCC2CC2)c1 + [H] | 464 |
| N-H | CC(C)(C)c1cccc(C(=O)[N]CC2CC2)c1 + [H] | 443 |
| C-H | CC(C)(C)c1cccc(C(=O)N[CH]C2CC2)c1 + [H] | 384 |
| C-H | CC(C)(C)c1cccc(C(=O)NC[C]2CC2)c1 + [H] | 446 |
| C-H | CC(C)(C)c1cccc(C(=O)NCC2[CH]C2)c1 + [H] | 457 |
| C-H | CC(C)(C)c1[c]c(C(=O)NCC2CC2)ccc1 + [H] | 458 |